# Deprotonation enthalpies of C#CCC(=O)NCC, computed (isolated molecules, 298.15 K, machine-learned potential, ±0.02 eV)

ion formed,atom,deprotonation enthalpy (eV)
C#C[CH-]C(=O)NCC,C,15.468
C#CCC(=O)[N-]CC,N,15.541
[C-]#CCC(=O)NCC,C,15.936